Proton affinities, calculated (gas phase, 298.15 K, from a machine-learned potential, ±3 kJ/mol)

O=C(O)NS(=O)(=O)c1ccc2cc(F)ccc2c1:

ion formed: atom; proton affinity (kJ/mol)
O=S(=O)(NC(O)=[OH+])c1ccc2cc(F)ccc2c1: O; 849.6

O=C(O)OC(Sc1cnc(B(O)O)cn1)c1cn[nH]n1:

O=C(O)OC(Sc1cnc(B(O)O)c[nH+]1)c1cn[nH]n1: N; 932.5
O=C(O)OC(Sc1c[nH+]c(B(O)O)cn1)c1cn[nH]n1: N; 890.0
O=C(O)OC(Sc1cnc(B(O)O)cn1)c1cn[nH][nH+]1: N; 866.3
O=C(O)OC(Sc1cnc(B(O)O)cn1)c1c[nH+][nH]n1: N; 838.9
O=C(O)OC([SH+]c1cnc(B(O)O)cn1)c1cn[nH]n1: S; 817.3
OB(O)c1cnc(SC(OC(O)=[OH+])c2cn[nH]n2)cn1: O; 808.6
O=C(O)OC(Sc1cnc(B(O)[OH2+])cn1)c1cn[nH]n1: O; 745.0

O=C(O)ONc1c(F)cccc1C(F)F:

O=C(O)O[NH2+]c1c(F)cccc1C(F)F: N; 859.8
OC(=[OH+])ONc1c(F)cccc1C(F)F: O; 844.3

O=C(O)Oc1nnns1:

O=C(O)Oc1n[nH+]ns1: N; 839.1
O=C(O)Oc1[nH+]nns1: N; 836.7
O=C(O)Oc1nn[nH+]s1: N; 816.3
OC(=[OH+])Oc1nnns1: O; 759.1
O=C(O)[OH+]c1nnns1: O; 614.1

O=C(O)SC(CC(=O)c1conn1)c1cccc(C(F)F)c1:

O=C(CC(SC(O)=[OH+])c1cccc(C(F)F)c1)c1conn1: O; 854.7
O=C(O)SC(CC(=O)c1con[nH+]1)c1cccc(C(F)F)c1: N; 824.5
O=C(O)[SH+]C(CC(=O)c1conn1)c1cccc(C(F)F)c1: S; 796.2
O=C(O)SC(CC(=O)c1co[nH+]n1)c1cccc(C(F)F)c1: N; 780.3